# Reaction enthalpies from bond strengths, computed (isolated molecules, 298.15 K, bond dissociation enthalpies in kcal/mol, machine-learned potential, ±0.6 kcal/mol)

CC(=O)NCNC(=O)CC(C)C + water (O) → acetic acid (CC(=O)O) + CC(C)CC(=O)NCN
Broken: C-N in CC(=O)NCNC(=O)CC(C)C 100.4, O-H in water (O) 118.6
Formed: C-O in acetic acid (CC(=O)O) 109.3, N-H in CC(C)CC(=O)NCN 102.8
ΔH = 219.0 - 212.1 = 6.9 kcal/mol